## Conformers, calculated (isolated molecules, atoms numbered as in the SMILES, hydrogens last, ±0.1 kcal/mol)

### CC(=O)CCN(C=O)CBr

conformer: shape, relative energy (kcal/mol)
- 1: C1-C2-C4-C5 168°; C2-C4-C5-N6 -83°; C4-C5-N6-C7 -101°; C5-N6-C7-O8 -3°; C5-N6-C9-Br10 -90°, 0.00
- 2: C1-C2-C4-C5 -160°; C2-C4-C5-N6 65°; C4-C5-N6-C7 -105°; C5-N6-C7-O8 177°; C5-N6-C9-Br10 -88°, 0.39
- 3: C1-C2-C4-C5 167°; C2-C4-C5-N6 -83°; C4-C5-N6-C7 -109°; C5-N6-C7-O8 177°; C5-N6-C9-Br10 -90°, 0.72
- 4: C1-C2-C4-C5 -67°; C2-C4-C5-N6 -47°; C4-C5-N6-C7 125°; C5-N6-C7-O8 -7°; C5-N6-C9-Br10 -70°, 0.79
- 5: C1-C2-C4-C5 -177°; C2-C4-C5-N6 -179°; C4-C5-N6-C7 -71°; C5-N6-C7-O8 -4°; C5-N6-C9-Br10 -76°, 0.98

### CC(=O)CCN(C=O)CC#N

- 1: C1-C2-C4-C5 168°; C2-C4-C5-N6 -83°; C4-C5-N6-C7 -112°; C5-N6-C7-O8 178°; C5-N6-C9-C10 -83°, 0.00
- 2: C1-C2-C4-C5 -159°; C2-C4-C5-N6 63°; C4-C5-N6-C7 -107°; C5-N6-C7-O8 177°; C5-N6-C9-C10 -80°, 0.18
- 3: C1-C2-C4-C5 171°; C2-C4-C5-N6 -66°; C4-C5-N6-C7 -75°; C5-N6-C7-O8 5°; C5-N6-C9-C10 67°, 0.19

### CC(=O)CCN(C=O)CCCO

- 1: C1-C2-C4-C5 -163°; C2-C4-C5-N6 72°; C4-C5-N6-C7 82°; C5-N6-C7-O8 177°; C5-N6-C9-C10 -82°; hydrogen bond O12-H···O8 1.94 Å, 0.00
- 2: C1-C2-C4-C5 -165°; C2-C4-C5-N6 69°; C4-C5-N6-C7 77°; C5-N6-C7-O8 -9°; C5-N6-C9-C10 145°; hydrogen bond O12-H···O3 1.91 Å, 1.32
- 3: C1-C2-C4-C5 172°; C2-C4-C5-N6 176°; C4-C5-N6-C7 77°; C5-N6-C7-O8 0°; C5-N6-C9-C10 -75°, 2.44
- 4: C1-C2-C4-C5 177°; C2-C4-C5-N6 -75°; C4-C5-N6-C7 -78°; C5-N6-C7-O8 4°; C5-N6-C9-C10 -109°; hydrogen bond O12-H···O3 2.13 Å, 2.83

### CC(=O)CCN(C=O)CNC(C)=O

- 1: C1-C2-C4-C5 167°; C2-C4-C5-N6 -74°; C4-C5-N6-C7 -72°; C5-N6-C7-O8 3°; C5-N6-C9-N10 -88°; hydrogen bond N10-H···O3 2.07 Å, 0.00
- 2: C1-C2-C4-C5 -177°; C2-C4-C5-N6 177°; C4-C5-N6-C7 106°; C5-N6-C7-O8 -176°; C5-N6-C9-N10 112°, 0.81
- 3: C1-C2-C4-C5 63°; C2-C4-C5-N6 55°; C4-C5-N6-C7 -115°; C5-N6-C7-O8 2°; C5-N6-C9-N10 -96°; hydrogen bond N10-H···O3 2.13 Å, 1.23
- 4: C1-C2-C4-C5 170°; C2-C4-C5-N6 172°; C4-C5-N6-C7 -139°; C5-N6-C7-O8 -164°; C5-N6-C9-N10 74°, 1.82

### CC(=O)CCN(C=O)COc1ccccc1

- 1: C1-C2-C4-C5 172°; C2-C4-C5-N6 -66°; C4-C5-N6-C7 -76°; C5-N6-C7-O8 6°; C5-N6-C9-O10 73°, 0.00
- 2: C1-C2-C4-C5 -174°; C2-C4-C5-N6 179°; C4-C5-N6-C7 -93°; C5-N6-C7-O8 179°; C5-N6-C9-O10 -58°, 0.60
- 3: C1-C2-C4-C5 -175°; C2-C4-C5-N6 -177°; C4-C5-N6-C7 -73°; C5-N6-C7-O8 -4°; C5-N6-C9-O10 -72°, 1.58
- 4: C1-C2-C4-C5 -153°; C2-C4-C5-N6 64°; C4-C5-N6-C7 -106°; C5-N6-C7-O8 177°; C5-N6-C9-O10 -80°, 1.74
- 5: C1-C2-C4-C5 159°; C2-C4-C5-N6 -80°; C4-C5-N6-C7 -100°; C5-N6-C7-O8 -4°; C5-N6-C9-O10 -79°, 2.45

### CC(=O)CCN(C=O)CS

- 1: C1-C2-C4-C5 -158°; C2-C4-C5-N6 66°; C4-C5-N6-C7 -104°; C5-N6-C7-O8 172°; C5-N6-C9-S10 -94°, 0.00
- 2: C1-C2-C4-C5 -164°; C2-C4-C5-N6 80°; C4-C5-N6-C7 97°; C5-N6-C7-O8 -171°; C5-N6-C9-S10 92°, 0.04
- 3: C1-C2-C4-C5 68°; C2-C4-C5-N6 48°; C4-C5-N6-C7 -120°; C5-N6-C7-O8 2°; C5-N6-C9-S10 63°, 1.79
- 4: C1-C2-C4-C5 166°; C2-C4-C5-N6 -76°; C4-C5-N6-C7 -75°; C5-N6-C7-O8 2°; C5-N6-C9-S10 -104°, 1.79
- 5: C1-C2-C4-C5 -177°; C2-C4-C5-N6 180°; C4-C5-N6-C7 -101°; C5-N6-C7-O8 173°; C5-N6-C9-S10 -96°, 1.97